## Geometry (computed, gas phase, Å, at the energy minimum)

### CN[C@@H]1CC[C@@](C)(C(=O)N[C@@]2(C)CO[C@H](Cl)C2)N1, C12H22ClN3O2

Rotational constants (GHz): 0.738, 0.182, 0.169

40
CN[C@@H]1CC[C@@](C)(C(=O)N[C@@]2(C)CO[C@H](Cl)C2)N1
H 2.5727 1.5523 -1.1956
H -1.9393 0.6328 -3.9599
C 1.7804 2.1285 -1.6741
C -0.5561 1.0889 0.0695
H -2.9479 -0.2592 -0.0028
H 1.3564 -2.8691 4.0566
C 0.6449 1.2099 -2.0937
H 0.0600 1.3659 2.4571
C 1.6567 -3.1825 3.0588
H -3.0091 1.1767 1.0323
H 0.7394 -0.4719 3.8524
H -0.8044 -1.3141 3.6394
O -0.7196 2.2979 0.1713
H 0.8173 -3.2911 1.2140
C -0.0535 -0.6971 3.1409
C -0.8893 0.8967 -3.9405
H -1.5058 0.9457 3.1181
Cl -0.5577 1.5530 -5.6062
C -2.6492 0.1527 0.9621
H 1.3450 -0.9690 1.5310
H -3.1115 -0.4387 1.7537
H 1.8126 -4.2582 3.0802
H 2.1940 2.6361 -2.5449
N 0.0977 0.4943 -0.9468
O -0.1458 -0.2542 -3.7230
H -0.1058 2.8307 -3.3423
C 1.0722 0.1620 -3.1121
H 0.0855 -0.5158 -0.9208
C -0.6715 0.5633 2.5336
H 1.5445 -0.7149 -2.6751
H -1.3030 2.1878 -2.2226
H 1.7376 0.6059 -3.8573
H -1.3613 -1.9047 1.1335
C 0.4265 -1.4514 1.9059
H 2.6110 -2.6957 2.8214
N -0.6248 -1.2426 0.9092
C -0.4772 1.9223 -2.8764
N 0.5970 -2.8712 2.1087
H 1.4158 2.8713 -0.9694
C -1.1343 0.1269 1.1138

### CN[C@@H]1CC[C@@](C)(C(=O)N[C@]2(C)CO[C@@H](Cl)C2)N1, C12H22ClN3O2

Rotational constants (GHz): 0.959, 0.169, 0.161

40
CN[C@@H]1CC[C@@](C)(C(=O)N[C@]2(C)CO[C@@H](Cl)C2)N1
C 2.5836 0.0553 -0.0121
H -0.0494 -2.7682 -1.3441
H -3.6818 0.2623 -1.9575
O -3.8800 1.1245 1.1661
H -2.6750 2.7519 0.7880
N 1.5041 -0.5994 -0.7576
H 2.7209 1.0814 -0.3602
H 3.8374 -1.5265 0.2083
H 1.9093 -1.1804 -1.4789
C 0.6468 -1.3751 0.1570
H -0.2610 -3.3174 0.3216
C 1.3680 -1.3258 1.5086
H 1.3535 -3.3267 -0.4165
O -1.5428 -1.1253 1.1366
C -2.2011 1.0919 -0.5514
N 3.8460 -0.6266 -0.2583
C -4.5002 0.7016 0.0196
C 5.0063 0.1412 0.1721
H 2.0832 -2.1503 1.5651
C 0.4075 -2.7878 -0.3536
N -0.9593 0.3371 -0.4979
C -3.4108 0.2041 -0.9071
H 0.6744 -1.4197 2.3400
H 5.9074 -0.4415 -0.0034
Cl -5.4313 2.0800 -0.7720
H -2.8971 2.7981 -1.6667
C -0.7315 -0.7068 0.3210
H -1.1792 2.8630 -1.2448
C -2.6015 1.6635 0.8313
H 2.9120 0.1139 2.1497
H 5.0714 1.0484 -0.4272
H -1.7369 1.7914 -2.5410
C 2.0918 0.0145 1.4410
H -0.1932 0.5604 -1.1178
C -1.9901 2.2076 -1.5656
H -3.1938 -0.8263 -0.6317
H -1.9123 1.3643 1.6149
H 1.3887 0.8299 1.6221
H -5.2699 -0.0164 0.2739
H 4.9859 0.4337 1.2284

### CN[C@@H]1CC[C@@](C)(C(=O)N[C@]2(C)CO[C@H](Cl)C2)N1, C12H22ClN3O2

Rotational constants (GHz): 0.615, 0.217, 0.209

40
CN[C@@H]1CC[C@@](C)(C(=O)N[C@]2(C)CO[C@H](Cl)C2)N1
C 0.9843 -2.1015 0.5307
H 0.3767 2.2986 2.2370
C -1.5505 -1.3182 -1.9382
C -0.1376 -3.0924 0.8289
Cl 0.5339 2.7286 -2.9922
H 1.7487 2.6156 -0.4689
H -0.1644 -3.4195 1.8670
H 2.9175 -1.9966 0.0164
N -0.1879 1.0484 -0.1125
H -2.3004 3.4884 0.0390
H 1.0167 -1.3483 1.3360
H 0.0152 -3.9677 0.1941
H -1.1184 -0.5874 -2.6229
C -1.2004 0.1663 -0.0190
H 0.8693 4.7861 -1.9057
C -0.3466 2.4594 0.2117
N 2.2708 -2.7192 0.3069
O -2.3100 0.4498 0.4146
C -0.5185 2.6380 1.7154
H -2.1336 -2.9606 -0.0554
N 0.5669 -1.4171 -0.6925
H 2.1871 -4.2565 1.7218
C -1.5167 3.0823 -0.5921
C -0.8891 -1.2310 -0.5691
C -1.3961 -2.3171 0.4209
H -1.8829 -1.8456 1.2718
H 0.7540 -2.0577 -1.4583
H 2.7966 -2.7336 2.3842
H -1.4114 -2.3173 -2.3537
H -2.6169 -1.1241 -1.8451
H -1.3723 2.0615 2.0633
C 2.7909 -3.3793 1.4969
H 0.6508 0.6968 -0.5501
H 1.1244 4.0342 0.3838
H -0.6805 3.6903 1.9495
O -0.9614 4.1782 -1.3380
H 3.8074 -3.7141 1.3056
C 0.8712 3.2383 -0.3167
C 0.3565 3.8878 -1.5848
H -1.9434 2.3561 -1.2803

### CN[C@@H]1CC[C@@](C)(N)[C@H](C(N)=O)C1, C9H19N3O

Rotational constants (GHz): 1.277, 0.539, 0.426

32
CN[C@@H]1CC[C@@](C)(N)[C@H](C(N)=O)C1
N -2.3393 1.1105 -1.0825
H 1.2109 -1.4214 -1.0568
H 0.1876 -2.0146 1.1250
C 0.2494 -0.9734 0.8068
H 4.5987 -1.7846 0.1033
C 0.1171 1.0558 -1.2505
C 3.7421 -1.3944 -0.4418
C -1.1034 -0.5640 0.2291
H 4.0451 -0.4529 -0.8966
H -1.9533 1.8209 1.4292
H 0.4571 -0.3963 1.7095
H -4.1558 -0.5880 1.6293
H -3.5714 0.1216 0.1392
N -3.4560 -0.5213 0.9114
H -0.0543 0.4368 -2.1384
H -2.2966 0.5987 -1.9572
C -2.1875 -0.8296 1.2824
H -0.1903 1.7705 1.4432
H -1.3328 -1.2162 -0.6231
H 2.4828 -2.0129 1.0191
C 1.3981 -0.7893 -0.1692
C -1.0942 0.8842 -0.3219
H 1.6876 1.2857 0.2300
H 3.4931 -2.0948 -1.2505
H -1.0243 2.9163 0.3971
C -1.0625 1.9058 0.8083
H 0.1425 2.0939 -1.5920
O -1.9234 -1.3327 2.3604
H 2.2455 0.8053 -1.3629
C 1.4490 0.6593 -0.6321
H -2.4047 2.0908 -1.3311
N 2.6430 -1.1696 0.4836